Enthalpies of isomers, calculated (gas phase, 298.15 K)

C14H18F3NO4 (±1.3 kJ/mol):

isomer,ΔH relative to the lowest isomer listed (kJ/mol)
O=C(OC(F)(F)F)[C@@H]1C[C@@H]2CC[C@@H](C(=O)NC3COC3)[C@@H]2C1,0.0
O=C(OC(F)(F)F)[C@@H]1C[C@@H]2CC[C@H](C(=O)NC3COC3)[C@@H]2C1,3.0
O=C(OC(F)(F)F)[C@@H]1C[C@H]2CC[C@@H](C(=O)NC3COC3)[C@@H]2C1,31.5
O=C(OC(F)(F)F)[C@@H]1C[C@@H]2CC[C@H](C(=O)NC3COC3)[C@H]2C1,33.0

C8H7NO3 (±2 kJ/mol):

isomer,ΔH relative to the lowest isomer listed (kJ/mol)
CC(=O)Oc1cccnc1C=O,0.0
O=C(CO)C(=O)c1ccncc1,60.9
N#C[C@@](O)(CC=O)c1ccco1,127.5
O=[N+]([O-])c1ccc(/C=C\O)cc1,283.4

C3H5NO6 (±1.9 kJ/mol):

isomer,ΔH relative to the lowest isomer listed (kJ/mol)
O=C(O)CC(O)(O)[N+](=O)[O-],0.0
O=C(OCO)OC[N+](=O)[O-],79.1
O=C(OCO)[C@@H](O)[N+](=O)[O-],95.3
O=C(OC[N+](=O)[O-])C(O)O,103.4
O=C(CCO)OO[N+](=O)[O-],426.9
COCC(=O)OO[N+](=O)[O-],489.8

C5H10BNO3 (±0.8 kJ/mol):

isomer,ΔH relative to the lowest isomer listed (kJ/mol)
CN(/C=C/C=O)CB(O)O,0.0
CN(/C=C\C=O)CB(O)O,4.4

C9H8ClNS (±2 kJ/mol):

isomer,ΔH relative to the lowest isomer listed (kJ/mol)
CSc1c[nH]c2cc(Cl)ccc12,0.0
CSc1cccc2cc(Cl)[nH]c12,3.2
CSc1ccc2c(Cl)c[nH]c2c1,13.4
N#Cc1ccc(CSCCl)cc1,34.8
N#CCSCc1ccc(Cl)cc1,40.9

C11H12BNO2 (±1 kJ/mol):

isomer,ΔH relative to the lowest isomer listed (kJ/mol)
OB(O)/C=C/C=C/C=C/c1ccncc1,0.0
OB(O)/C=C/C=C\C=C\c1ccncc1,6.2
OB(O)/C=C/C=C/C=C\c1ccncc1,10.6
OB(O)/C=C/C=C\C=C/c1ccncc1,17.5